Bonds broken and formed (computed, gas phase, 298.15 K, bond dissociation enthalpies in kJ/mol, ±3 kJ/mol)

FC(F)(F)c1cccc2ccc(S)cc12 + hydrogen chloride (Cl) -> Sc1ccc2cccc(Cl)c2c1 + fluoroform (FC(F)F): ΔH 37.6 kJ/mol
  broken: C-C in FC(F)(F)c1cccc2ccc(S)cc12 459.9, Cl-H in hydrogen chloride (Cl) 431.1
  formed: C-Cl in Sc1ccc2cccc(Cl)c2c1 407.3, C-H in fluoroform (FC(F)F) 446.1